## Computed conformers (gas phase, atoms numbered as in the SMILES, hydrogens last, ±0.4 kJ/mol)

### C#CCCC(=O)C[N+](=O)[O-]

| conformer | shape | energy above the lowest (kJ/mol) |
| --- | --- | --- |
| 1 | C2-C3-C4-C5 -180°; C3-C4-C5-O6 0°; C4-C5-C7-N8 -5°; C5-C7-N8-O9 91° | 0.00 |
| 2 | C2-C3-C4-C5 64°; C3-C4-C5-O6 67°; C4-C5-C7-N8 -48°; C5-C7-N8-O9 136° | 3.67 |
| 3 | C2-C3-C4-C5 -53°; C3-C4-C5-O6 125°; C4-C5-C7-N8 -43°; C5-C7-N8-O9 -59° | 4.09 |
| 4 | C2-C3-C4-C5 -178°; C3-C4-C5-O6 6°; C4-C5-C7-N8 91°; C5-C7-N8-O9 -60° | 6.80 |

### C=C(C)CC(=O)CC(C)(C)C

| conformer | shape | energy above the lowest (kJ/mol) |
| --- | --- | --- |
| 1 | C1-C2-C4-C5 -110°; C2-C4-C5-O6 -92°; C4-C5-C7-C8 -165°; C5-C7-C8-C9 176° | 0.00 |
| 2 | C1-C2-C4-C5 113°; C2-C4-C5-O6 97°; C4-C5-C7-C8 165°; C5-C7-C8-C9 -57° | 0.10 |
| 3 | C1-C2-C4-C5 -112°; C2-C4-C5-O6 11°; C4-C5-C7-C8 106°; C5-C7-C8-C9 -56° | 2.31 |
| 4 | C1-C2-C4-C5 -111°; C2-C4-C5-O6 4°; C4-C5-C7-C8 -178°; C5-C7-C8-C9 -62° | 3.56 |
| 5 | C1-C2-C4-C5 16°; C2-C4-C5-O6 -96°; C4-C5-C7-C8 -168°; C5-C7-C8-C9 58° | 4.32 |